Calculated electron affinities of radicals (isolated molecules, 298.15 K, from a machine-learned potential, ±2 kJ/mol)

radical: anion, electron affinity (kJ/mol)
- [CH2]C(=O)OCC(O)CCl: [CH2-]C(=O)OCC(O)CCl, 238
- CC(=O)OCC([O])CCl: CC(=O)OCC([O-])CCl, 263
- C=Cc1sc([N]C)c(S(=O)(=O)Nc2cccnc2)c1OC: C=Cc1sc([N-]C)c(S(=O)(=O)Nc2cccnc2)c1OC, 282
- C=Cc1sc(NC)c(S(=O)(=O)[N]c2cccnc2)c1OC: C=Cc1sc(NC)c(S(=O)(=O)[N-]c2cccnc2)c1OC, 319
- NC1CN(B([O])O)C2OCCC12C=O: NC1CN(B([O-])O)C2OCCC12C=O, 335